Computed conformers (gas phase, atoms numbered as in the SMILES, hydrogens last, ±0.004 eV)

c1cnc2c(c1)NCSCC2

conformer: shape | energy above the lowest (eV)
1: differs in other angles | 0.000
2: differs in other angles | 0.061

c1cnc2c(c1)ccn2CCCC1CCCCCC1

1: C8-N9-C10-C11 -100°; N9-C10-C11-C12 57°; C10-C11-C12-C13 -85°; C11-C12-C13-C14 -69° | 0.000
2: C8-N9-C10-C11 61°; N9-C10-C11-C12 55°; C10-C11-C12-C13 57°; C11-C12-C13-C14 -174° | 0.034
3: C8-N9-C10-C11 -93°; N9-C10-C11-C12 -179°; C10-C11-C12-C13 59°; C11-C12-C13-C14 179° | 0.074
4: C8-N9-C10-C11 100°; N9-C10-C11-C12 -63°; C10-C11-C12-C13 -179°; C11-C12-C13-C14 -167° | 0.079
5: C8-N9-C10-C11 -91°; N9-C10-C11-C12 180°; C10-C11-C12-C13 -173°; C11-C12-C13-C14 -66° | 0.105

c1cnc2c(n1)C[C@H]1CCCN[C@H]21

1: C7 on C8 equatorial; C4 on C13 equatorial | 0.000
2: differs in other angles | 0.264

c1cnc2c(n1)C[C@H]1CCCN[C@@H]21

1: C7 on C8 axial; C4 on C13 equatorial | 0.000
2: C7 on C8 axial; C4 on C13 equatorial | 0.101
3: differs in other angles | 0.146
4: differs in other angles | 0.159
5: differs in other angles | 0.208

c1cnc2c(n1)C[C@H]1CCNCC[C@H]1CO2

1: differs in other angles | 0.000
2: differs in other angles | 0.023
3: differs in other angles | 0.039
4: differs in other angles | 0.060
5: differs in other angles | 0.103

c1cnc2c(n1)CCC(N[C@H]1CCCOC1)CC2

1: C8-C9-N10-C11 63°; C9-N10-C11-C12 49°; N10 on C11 axial | 0.000
2: C8-C9-N10-C11 -171°; C9-N10-C11-C12 53° | 0.086
3: C8-C9-N10-C11 162°; C9-N10-C11-C12 165°; N10 on C11 axial | 0.117
4: C8-C9-N10-C11 -112°; C9-N10-C11-C12 -69°; N10 on C11 axial | 0.119
5: C8-C9-N10-C11 -163°; C9-N10-C11-C12 139° | 0.134